**Computed geometry of Fc1c(COc2cnc3nnncc3n2)ccc2ccccc12, C16H10FN5O (gas phase, Å, at the energy minimum)**

33
Fc1c(COc2cnc3nnncc3n2)ccc2ccccc12 C16H10FN5O
F 1.1397 1.5165 1.4620
C 0.8600 0.2043 1.3978
C -0.3953 -0.2342 1.7132
C -1.4849 0.7128 2.1137
O -2.6613 0.5279 1.2957
C -2.5736 0.9486 0.0347
C -3.7328 0.6739 -0.7791
N -3.8075 1.0193 -2.0279
C -2.7026 1.6611 -2.5209
N -2.7397 2.0295 -3.8261
N -1.7271 2.6342 -4.3568
N -0.6056 2.9198 -3.6416
C -0.5379 2.5790 -2.3754
C -1.5930 1.9206 -1.7248
N -1.5184 1.5612 -0.4106
C -0.6513 -1.6265 1.6352
C 0.3219 -2.5056 1.2469
C 1.6217 -2.0431 0.9179
C 2.6544 -2.9229 0.5139
C 3.9007 -2.4426 0.2028
C 4.1738 -1.0595 0.2814
C 3.1973 -0.1787 0.6708
C 1.9060 -0.6568 0.9961
H -1.1532 1.7447 2.0455
H -1.8420 0.5017 3.1180
H -4.5724 0.1598 -0.3283
H 0.3719 2.8229 -1.8416
H -1.6434 -1.9820 1.8795
H 0.1120 -3.5648 1.1877
H 2.4421 -3.9819 0.4550
H 4.6811 -3.1241 -0.1038
H 5.1604 -0.6952 0.0336
H 3.3989 0.8800 0.7354

Rotational constants (GHz): 0.440, 0.173, 0.147